**Conformers of NCOCCF, computed (gas phase, atoms numbered as in the SMILES, hydrogens last, machine-learned potential, ±0.1 kcal/mol)**

conformer,shape,ΔE (kcal/mol)
1,H7-N1-C2-O3 59°; N1-C2-O3-C4 93°; C2-O3-C4-C5 -82°; O3-C4-C5-F6 75°,0.00
2,H7-N1-C2-O3 -60°; N1-C2-O3-C4 179°; C2-O3-C4-C5 176°; O3-C4-C5-F6 -72°,0.17
3,H7-N1-C2-O3 -56°; N1-C2-O3-C4 165°; C2-O3-C4-C5 78°; O3-C4-C5-F6 -72°,0.41
4,H7-N1-C2-O3 -54°; N1-C2-O3-C4 -74°; C2-O3-C4-C5 176°; O3-C4-C5-F6 -73°,0.54
5,H7-N1-C2-O3 -58°; N1-C2-O3-C4 180°; C2-O3-C4-C5 82°; O3-C4-C5-F6 67°,1.56